## Geometry (computed, gas phase, Å, at the energy minimum)

27
C9H14F3N
F -0.35 1.79 -2.34
C -1.12 0.23 1.36
H -0.62 1.00 3.24
H -2.09 -0.13 1.70
H 0.93 -0.09 -1.33
C -1.25 -1.59 -1.87
F 1.55 2.44 -1.56
C -0.84 0.01 -0.10
H 1.79 -0.43 0.87
H -0.32 -1.44 -2.44
C -0.30 0.84 2.22
C 1.07 1.33 1.83
C -0.12 -2.32 0.10
F -0.25 2.80 -0.44
H -1.58 -2.61 -2.05
H -1.61 0.56 -0.64
H 0.88 -2.23 -0.36
C 0.54 0.56 -0.54
H 1.04 2.41 1.67
H -2.00 -0.91 -2.26
H 2.50 1.04 0.23
H -0.01 -2.16 1.17
N -1.09 -1.39 -0.44
H -0.47 -3.34 -0.06
C 0.38 1.90 -1.21
H 1.76 1.16 2.66
C 1.57 0.60 0.59

Structure: CN(C)[C@H]1C=CCC[C@@H]1C(F)(F)F

26
C8H16N2
H 0.37 1.67 1.47
H 1.91 -1.72 -1.36
C -1.62 2.19 -0.07
H 0.05 2.88 -1.25
C -2.08 0.92 0.58
C -0.11 -0.41 -0.25
H 1.70 0.81 1.25
H -0.73 -2.71 1.03
C 0.18 -2.70 0.44
N 1.12 1.52 0.81
H -0.05 -3.08 -0.57
C -0.45 1.94 -1.02
H 2.62 -0.55 -0.23
H -1.35 2.91 0.70
H 0.88 -3.39 0.91
C -1.41 -0.24 0.51
C 2.05 -1.48 -0.30
H -0.35 -0.78 -1.27
H 1.38 0.87 -1.14
H -2.99 0.95 1.16
H -0.82 1.52 -1.95
H 2.64 -2.27 0.16
N 0.77 -1.37 0.41
H -2.45 2.64 -0.62
H -1.81 -1.09 1.02
C 0.56 0.97 -0.42

Structure: CN(C)[C@H]1C=CCC[C@H]1N